Heats of reaction (calculated, isolated molecules, 298.15 K, machine-learned potential, ±0.6 kcal/mol)

reaction	type	heat of reaction (kcal/mol)
COCOC(=O)C(O)S(C)(=O)=O + ClCl -> COCOC(=O)C(O)S(=O)(=O)CCl + Cl	chlorination of a saturated carbon	-22.5
CN(C)c1cscc1CO + C -> CO + Cc1cscc1N(C)C	exchange of groups with methane	6.1
CN(C)C1CN=NN1 + ClCl -> CN(C)C1(Cl)CN=NN1 + Cl	chlorination of a saturated carbon	-33.7
COCOC(=O)C(O)[N+](=O)[O-] + 3 [H][H] -> COCOC(=O)C(N)O + 2 O	reduction of the nitro group with hydrogen	-110.7